## Computed reaction enthalpies from bond strengths (isolated molecules, 298.15 K, bond dissociation enthalpies in kJ/mol, ±1.8 kJ/mol)

CC(C)N1CC1 + N → CN + CCN1CC1: ΔH 61.2 kJ/mol
  broken: C-C in CC(C)N1CC1 361.6, N-H in N 448.6
  formed: C-N in CN 352.4, C-H in CCN1CC1 396.6